Imine formation with methylamine with CN by substituent, computed (gas phase, 298.15 K, from a machine-learned potential, ±0.8 kcal/mol)

substituent: molecule; product; reaction enthalpy (kcal/mol)
carboxy: O=C(O)CC(=O)c1cccc(C2CC2)c1; CN=C(CC(=O)O)c1cccc(C2CC2)c1 + O; -1.7
dimethylamino: CN(C)CC(=O)c1cccc(C2CC2)c1; CN=C(CN(C)C)c1cccc(C2CC2)c1 + O; 0.2
vinyl: C=CCC(=O)c1cccc(C2CC2)c1; C=CCC(=NC)c1cccc(C2CC2)c1 + O; 0.7
trifluoromethyl: O=C(CC(F)(F)F)c1cccc(C2CC2)c1; CN=C(CC(F)(F)F)c1cccc(C2CC2)c1 + O; -0.8
mercapto: O=C(CS)c1cccc(C2CC2)c1; CN=C(CS)c1cccc(C2CC2)c1 + O; 0.3